Isomers, computed (gas phase, 298.15 K)

**C6H11N (±0.7 kJ/mol)**

| isomer | ΔH relative to the lowest isomer listed (kJ/mol) |
| --- | --- |
| C/C=N/CC1CC1 | 0 |
| C/C=N\CC1CC1 | 15 |

**C13H22N6O2Si (±1.3 kJ/mol)**

| isomer | ΔH relative to the lowest isomer listed (kJ/mol) |
| --- | --- |
| CO[C@@]1(C#N)C[C@H](OCNN[Si](C)(C)C)Cc2ncnnc21 | 0 |
| CO[C@@]1(C#N)C[C@@H](OCNN[Si](C)(C)C)Cc2ncnnc21 | 1 |

**C11H16N2OSi (±3 kJ/mol)**

| isomer | ΔH relative to the lowest isomer listed (kJ/mol) |
| --- | --- |
| C[Si](C)(C)[C@@](O)(C#N)Cc1ccncc1 | 0 |
| C#CCCOc1ncc([Si](C)(C)C)cn1 | 135 |

**C5H4F2S (±1.5 kJ/mol)**

| isomer | ΔH relative to the lowest isomer listed (kJ/mol) |
| --- | --- |
| FC(F)c1ccsc1 | 0 |
| FC(F)c1cccs1 (2-difluoromethylthiophene) | 4 |
| C#CCC(=S)C(F)F | 227 |

**C12H21N3O2S (±1.2 kJ/mol)**

| isomer | ΔH relative to the lowest isomer listed (kJ/mol) |
| --- | --- |
| C#C[C@@]1(C(N)=O)SCCNC[C@]1(NO)C(C)(C)C | 0 |
| C#C[C@@]1(C(N)=O)SCCNC[C@@]1(NO)C(C)(C)C | 5 |

**C14H28N2OS (±1.2 kJ/mol)**

| isomer | ΔH relative to the lowest isomer listed (kJ/mol) |
| --- | --- |
| CCO[C@@]12CCS[C@@H](C(C)C)N[C@H]1C[C@H](N)CC2 | 0 |
| CCO[C@@]12CCS[C@@H](C(C)C)N[C@H]1C[C@@H](N)CC2 | 12 |
| CCO[C@@]12CCS[C@@H](C(C)C)N[C@@H]1C[C@@H](N)CC2 | 18 |
| CCO[C@@]12CCS[C@@H](C(C)C)N[C@@H]1C[C@H](N)CC2 | 24 |